# Electron affinities of radicals (calculated, gas phase, 298.15 K, machine-learned potential, ±0.03 eV)

| radical | anion | electron affinity (eV) |
| --- | --- | --- |
| N#CC1(Cc2nccnc2[N]N)CCCCC1C(=O)O | N#CC1(Cc2nccnc2[N-]N)CCCCC1C(=O)O | 2.528 |
| N#CC1(Cc2nccnc2N[NH])CCCCC1C(=O)O | N#CC1(Cc2nccnc2N[NH-])CCCCC1C(=O)O | 1.814 |
| N#CC1(Cc2nccnc2NN)CCCC[C]1C(=O)O | N#CC1(Cc2nccnc2NN)CCCC[C-]1C(=O)O | 2.472 |
| N#CC1(Cc2nccnc2NN)CCCCC1C([O])=O | N#CC1(Cc2nccnc2NN)CCCCC1C(=O)[O-] | 4.361 |